Isomers of C7H8ClN, computed (isolated molecules, 298.15 K, machine-learned potential, ±0.018 eV):

| isomer | ΔH relative to the lowest isomer listed (eV) |
| --- | --- |
| C=CCc1ccc(Cl)[nH]1 | 0.780 |
| ClCCc1ccncc1 | 0.000 |